## Computed effects of one substituent (isolated molecules, 298.15 K, ±0.02 eV)

### Bond dissociation enthalpy

substituent: molecule; product; bond dissociation enthalpy (eV)
- H: CC(=N)P(C)C; CC(=[N])P(C)C + [H]; 3.684
- 4-pyridyl: CP(C)C(=N)Cc1ccncc1; CP(C)C(=[N])Cc1ccncc1 + [H]; 3.724
- fluoromethyl: CP(C)C(=N)CCF; CP(C)C(=[N])CCF + [H]; 3.731
- methoxy: COCC(=N)P(C)C; COCC(=[N])P(C)C + [H]; 3.747
- cyano: CP(C)C(=N)CC#N; CP(C)C(=[N])CC#N + [H]; 3.782
- chloro: CP(C)C(=N)CCl; CP(C)C(=[N])CCl + [H]; 3.784
- fluoro: CP(C)C(=N)CF; CP(C)C(=[N])CF + [H]; 3.831

substituent: molecule; product; bond dissociation enthalpy (eV)
- vinyl: C=CCC(N)CCc1ccccc1; C=C[CH]C(N)CCc1ccccc1 + [H]; 3.729
- dimethylamino: CN(C)CC(N)CCc1ccccc1; CN(C)[CH]C(N)CCc1ccccc1 + [H]; 4.004
- acetamido: CC(=O)NCC(N)CCc1ccccc1; CC(=O)N[CH]C(N)CCc1ccccc1 + [H]; 4.009
- methylthio: CSCC(N)CCc1ccccc1; CS[CH]C(N)CCc1ccccc1 + [H]; 4.018
- amino: NCC(N)CCc1ccccc1; N[CH]C(N)CCc1ccccc1 + [H]; 4.024
- acetyl: CC(=O)CC(N)CCc1ccccc1; CC(=O)[CH]C(N)CCc1ccccc1 + [H]; 4.052
- cyano: N#CCC(N)CCc1ccccc1; N#C[CH]C(N)CCc1ccccc1 + [H]; 4.057
- mercapto: NC(CS)CCc1ccccc1; NC([CH]S)CCc1ccccc1 + [H]; 4.076
- hydroxy: NC(CO)CCc1ccccc1; NC([CH]O)CCc1ccccc1 + [H]; 4.094
- methoxycarbonyl: COC(=O)CC(N)CCc1ccccc1; COC(=O)[CH]C(N)CCc1ccccc1 + [H]; 4.118
- carboxy: NC(CCc1ccccc1)CC(=O)O; NC([CH]C(=O)O)CCc1ccccc1 + [H]; 4.186
- cyclopropyl: NC(CCc1ccccc1)CC1CC1; NC([CH]C1CC1)CCc1ccccc1 + [H]; 4.204
- nitro: NC(CCc1ccccc1)C[N+](=O)[O-]; NC([CH][N+](=O)[O-])CCc1ccccc1 + [H]; 4.229
- chloro: NC(CCl)CCc1ccccc1; NC([CH]Cl)CCc1ccccc1 + [H]; 4.251
- acetoxy: CC(=O)OCC(N)CCc1ccccc1; CC(=O)O[CH]C(N)CCc1ccccc1 + [H]; 4.272
- ethyl: CCCC(N)CCc1ccccc1; CC[CH]C(N)CCc1ccccc1 + [H]; 4.293
- fluoro: NC(CF)CCc1ccccc1; NC([CH]F)CCc1ccccc1 + [H]; 4.330
- isopropyl: CC(C)CC(N)CCc1ccccc1; CC(C)[CH]C(N)CCc1ccccc1 + [H]; 4.333
- hydroxymethyl: NC(CCO)CCc1ccccc1; NC([CH]CO)CCc1ccccc1 + [H]; 4.352
- H: CC(N)CCc1ccccc1; [CH2]C(N)CCc1ccccc1 + [H]; 4.425

### Deprotonation enthalpy

substituent: molecule; product; deprotonation enthalpy (eV)
- nitro: NCC(=O)C[N+](=O)[O-]; N[CH-]C(=O)C[N+](=O)[O-]; 15.100
- carbamoyl: NCC(=O)CC(N)=O; N[CH-]C(=O)CC(N)=O; 15.118
- acetamido: CC(=O)NCC(=O)CN; CC(=O)NCC(=O)[CH-]N; 15.298
- formyl: NCC(=O)CC=O; N[CH-]C(=O)CC=O; 15.334
- chloro: NCC(=O)CCl; N[CH-]C(=O)CCl; 15.375
- acetyl: CC(=O)CC(=O)CN; CC(=O)CC(=O)[CH-]N; 15.386
- mercapto: NCC(=O)CS; N[CH-]C(=O)CS; 15.408
- acetoxy: CC(=O)OCC(=O)CN; CC(=O)OCC(=O)[CH-]N; 15.532
- fluoro: NCC(=O)CF; N[CH-]C(=O)CF; 15.535
- methoxycarbonyl: COC(=O)CC(=O)CN; COC(=O)CC(=O)[CH-]N; 15.561
- methylthio: CSCC(=O)CN; CSCC(=O)[CH-]N; 15.588
- benzyl: NCC(=O)CCc1ccccc1; N[CH-]C(=O)CCc1ccccc1; 15.610
- vinyl: C=CCC(=O)CN; C=CCC(=O)[CH-]N; 15.684
- dimethylamino: CN(C)CC(=O)CN; CN(C)CC(=O)[CH-]N; 15.693
- propynyl: CC#CCC(=O)CN; CC#CCC(=O)[CH-]N; 15.694
- amino: NCC(=O)CN; N[CH-]C(=O)CN; 15.712
- isopropyl: CC(C)CC(=O)CN; CC(C)CC(=O)[CH-]N; 15.747
- ethyl: CCCC(=O)CN; CCCC(=O)[CH-]N; 15.784
- methyl: CCC(=O)CN; CCC(=O)[CH-]N; 15.837
- H: CC(=O)CN; CC(=O)[CH-]N; 15.871